# Calculated isomers (gas phase, 298.15 K)

## C15H25N7O2 (±0.3 kcal/mol)

{"isomer": "O=C(Cc1nnn[nH]1)[C@H]1CCC[C@@H](C(=O)N[C@@H]2CCCCNC2)N1", "enthalpy_above_the_lowest_of_these_kcal_per_mol": 2.3}
{"isomer": "O=C(Cc1nnn[nH]1)[C@H]1CCC[C@@H](C(=O)N[C@H]2CCCCNC2)N1", "enthalpy_above_the_lowest_of_these_kcal_per_mol": 1.1}
{"isomer": "O=C(Cc1nnn[nH]1)[C@H]1CCC[C@H](C(=O)N[C@@H]2CCCCNC2)N1", "enthalpy_above_the_lowest_of_these_kcal_per_mol": 0.7}
{"isomer": "O=C(Cc1nnn[nH]1)[C@H]1CCC[C@H](C(=O)N[C@H]2CCCCNC2)N1", "enthalpy_above_the_lowest_of_these_kcal_per_mol": 0.0}

## C7H12OSi (±0.19 kcal/mol)

{"isomer": "C=C(C)/C=C\\[C@H]([SiH3])C=O", "enthalpy_above_the_lowest_of_these_kcal_per_mol": 3.8}
{"isomer": "C=C(C)/C=C/[C@H]([SiH3])C=O", "enthalpy_above_the_lowest_of_these_kcal_per_mol": 0.0}

## C5H9F2NO3S (±0.5 kcal/mol)

{"isomer": "CS(=O)(=O)COC(=N)CC(F)F", "enthalpy_above_the_lowest_of_these_kcal_per_mol": 10.3}
{"isomer": "CS(=O)(=O)CC(=N)OCC(F)F", "enthalpy_above_the_lowest_of_these_kcal_per_mol": 9.0}
{"isomer": "CS(=O)(=O)CN(C=O)CC(F)F", "enthalpy_above_the_lowest_of_these_kcal_per_mol": 0.0}